# Bond lengths and angles (calculated, isolated molecules, atoms numbered as in the SMILES, hydrogens last)

## FC(F)(F)c1cccc(NCc2cc[nH]n2)c1

bond	length (Å)
F1-C2	1.341
C2-F3	1.336
C2-F4	1.343
C2-C5	1.499
C5:C6	1.385
C6:C7	1.395
C7:C8	1.382
C8:C9	1.405
C9-N10	1.378
N10-C11	1.443
C11-C12	1.495
C12:C13	1.410
C13:C14	1.375
C14:N15	1.350
N15:N16	1.344
C9:C17	1.396
C17:C5	1.393
N16:C12	1.328
C6-H18	1.079
C7-H19	1.081
C8-H20	1.082
N10-H21	1.008
C11-H22	1.098
C11-H23	1.093
C13-H24	1.075
C14-H25	1.075
N15-H26	1.002
C17-H27	1.080

angle	value (degrees)
F1-C2-F3	107.2
F1-C2-F4	106.4
F1-C2-C5	111.9
F3-C2-F4	106.8
F3-C2-C5	112.5
F4-C2-C5	111.6
C2-C5-C6	120.3
C2-C5-C17	118.0
C6-C5-C17	121.7
C5-C6-C7	118.3
C6-C7-C8	120.9
C7-C8-C9	120.8
C8-C9-N10	119.7
C8-C9-C17	118.4

## O=C(NC1CCC1)N[N+](=O)[O-]

bond	length (Å)
O1=C2	1.211
C2-N3	1.338
N3-C4	1.441
C4-C5	1.538
C5-C6	1.546
C6-C7	1.545
C2-N8	1.430
N8-N9	1.375
N9=O10	1.215
N9-O11	1.222
C7-C4	1.543
N3-H12	1.008
C4-H13	1.087
C5-H14	1.091
C5-H15	1.087
C6-H16	1.088
C6-H17	1.086
C7-H18	1.090
C7-H19	1.087
N8-H20	1.009

angle	value (degrees)
O1-C2-N3	127.3
O1-C2-N8	115.7
N3-C2-N8	117.0
C2-N3-C4	121.5
N3-C4-C5	117.6
N3-C4-C7	119.3
C5-C4-C7	88.6
C4-C5-C6	87.6
C5-C6-C7	88.2
C6-C7-C4	87.4
C2-N8-N9	128.5
N8-N9-O10	115.3
N8-N9-O11	118.6
O10-N9-O11	126.1